## Conformers (computed, isolated molecules, atoms numbered as in the SMILES, hydrogens last, ±0.1 kcal/mol)

### C=C(CO/C=C\CC)c1ccc(OC)cc1

{"conformer": "1", "shape": "C1-C2-C3-O4 133°; C2-C3-O4-C5 -62°; C3-O4-C5-C6 146°; C5-C6-C7-C8 -114°; C1-C2-C9-C10 -26°", "delta_e_kcal_per_mol": 0.00}
{"conformer": "2", "shape": "C1-C2-C3-O4 112°; C2-C3-O4-C5 -66°; C3-O4-C5-C6 146°; C5-C6-C7-C8 -110°; C1-C2-C9-C10 17°", "delta_e_kcal_per_mol": 1.02}
{"conformer": "3", "shape": "C1-C2-C3-O4 131°; C2-C3-O4-C5 -64°; C3-O4-C5-C6 138°; C5-C6-C7-C8 112°; C1-C2-C9-C10 -34°", "delta_e_kcal_per_mol": 1.16}
{"conformer": "4", "shape": "C1-C2-C3-O4 -129°; C2-C3-O4-C5 -175°; C3-O4-C5-C6 153°; C5-C6-C7-C8 104°; C1-C2-C9-C10 25°", "delta_e_kcal_per_mol": 2.23}

### C#CN1CC[C@@H](OC(F)(F)F)C1

{"conformer": "1", "shape": "C5-C6-O7-C8 -149°; C6-O7-C8-F9 64°", "delta_e_kcal_per_mol": 0.00}
{"conformer": "2", "shape": "C5-C6-O7-C8 -100°; C6-O7-C8-F9 177°", "delta_e_kcal_per_mol": 0.08}
{"conformer": "3", "shape": "C5-C6-O7-C8 -151°; C6-O7-C8-F9 -56°", "delta_e_kcal_per_mol": 0.48}
{"conformer": "4", "shape": "C5-C6-O7-C8 -148°; C6-O7-C8-F9 64°", "delta_e_kcal_per_mol": 0.57}
{"conformer": "5", "shape": "C5-C6-O7-C8 -100°; C6-O7-C8-F9 -64°", "delta_e_kcal_per_mol": 0.59}

### C=CN(Cl)C(=O)O

{"conformer": "1", "shape": "C1-C2-N3-Cl4 0°; C2-N3-C5-O6 -1°; N3-C5-O7-H11 180°", "delta_e_kcal_per_mol": 0.00}
{"conformer": "2", "shape": "C1-C2-N3-Cl4 0°; C2-N3-C5-O6 179°; N3-C5-O7-H11 180°", "delta_e_kcal_per_mol": 0.73}
{"conformer": "3", "shape": "C1-C2-N3-Cl4 0°; C2-N3-C5-O6 1°; N3-C5-O7-H11 0°", "delta_e_kcal_per_mol": 3.09}
{"conformer": "4", "shape": "C1-C2-N3-Cl4 179°; C2-N3-C5-O6 180°; N3-C5-O7-H11 -180°", "delta_e_kcal_per_mol": 5.18}
{"conformer": "5", "shape": "C1-C2-N3-Cl4 -179°; C2-N3-C5-O6 1°; N3-C5-O7-H11 0°", "delta_e_kcal_per_mol": 6.80}

### CCc1coc(C(=O)OC)n1

{"conformer": "1", "shape": "C1-C2-C3-C4 117°; O5-C6-C7-O8 -3°; C6-C7-O9-C10 179°", "delta_e_kcal_per_mol": 0.00}
{"conformer": "2", "shape": "C1-C2-C3-C4 -118°; O5-C6-C7-O8 180°; C6-C7-O9-C10 -180°", "delta_e_kcal_per_mol": 0.58}
{"conformer": "3", "shape": "C1-C2-C3-C4 1°; O5-C6-C7-O8 -178°; C6-C7-O9-C10 -180°", "delta_e_kcal_per_mol": 0.74}
{"conformer": "4", "shape": "C1-C2-C3-C4 117°; O5-C6-C7-O8 11°; C6-C7-O9-C10 8°", "delta_e_kcal_per_mol": 6.84}

### FC(F)/C=C/c1cccc(C(F)(F)F)c1

{"conformer": "1", "shape": "F1-C2-C4-C5 123°; C4-C5-C6-C7 -9°; C9-C10-C11-F12 -153°", "delta_e_kcal_per_mol": 0.00}
{"conformer": "2", "shape": "F1-C2-C4-C5 122°; C4-C5-C6-C7 176°; C9-C10-C11-F12 -39°", "delta_e_kcal_per_mol": 0.04}

### COC(=O)C1CCCCCCC1

{"conformer": "1", "shape": "C1-O2-C3-O4 1°; O2-C3-C5-C6 75°", "delta_e_kcal_per_mol": 0.00}
{"conformer": "2", "shape": "C1-O2-C3-O4 2°; O2-C3-C5-C6 85°", "delta_e_kcal_per_mol": 0.14}
{"conformer": "3", "shape": "C1-O2-C3-O4 1°; O2-C3-C5-C6 -140°", "delta_e_kcal_per_mol": 0.40}
{"conformer": "4", "shape": "C1-O2-C3-O4 0°; O2-C3-C5-C6 172°", "delta_e_kcal_per_mol": 0.64}
{"conformer": "5", "shape": "C1-O2-C3-O4 0°; O2-C3-C5-C6 64°", "delta_e_kcal_per_mol": 0.84}